**Reaction enthalpies from bond strengths (calculated, gas phase, 298.15 K, bond dissociation enthalpies in kJ/mol, machine-learned potential, ±2 kJ/mol)**

C#CCOC(C)=S + CCl (chloromethane) -> C#CC (propyne) + CC(=S)OCCl: ΔH -13.5 kJ/mol
  broken: C-C in C#CCOC(C)=S 506.4, C-Cl in CCl (chloromethane) 349.7
  formed: C-C in C#CC (propyne) 528.0, C-Cl in CC(=S)OCCl 341.6

BCOC(F)(F)F + N (ammonia) -> NOC(F)(F)F + BC: ΔH 145.6 kJ/mol
  broken: O-C in BCOC(F)(F)F 371.6, N-H in N (ammonia) 448.6
  formed: O-N in NOC(F)(F)F 278.8, C-H in BC 395.8